Bond strengths of C[Si](C)(C)COO, computed (isolated molecules, 298.15 K, some bonds left out, from a machine-learned potential, ±1.8 kJ/mol)

bond: radicals formed; bond dissociation enthalpy (kJ/mol)
C-H: [CH2][Si](C)(C)COO + [H]; 423
C-Si: [CH3] + C[Si](C)COO; 388
O-H: C[Si](C)(C)CO[O] + [H]; 357
C-O: [CH2][Si](C)(C)C + [O]O; 272
O-O: C[Si](C)(C)C[O] + [OH]; 149